Heats of reaction (calculated, gas phase, 298.15 K, from a machine-learned potential, ±0.6 kcal/mol):

{"reaction": "CC(=O)SCC1CCC1 + [H][H] ⇌ CCCCCSC(C)=O", "heat_of_reaction_kcal_per_mol": -33.6, "delta_g_kcal_per_mol": -26.6, "log10_k": 19.5}
{"reaction": "CC(=O)SCC1CCC1 + C ⇌ CC1CCC1 + CSC(C)=O", "heat_of_reaction_kcal_per_mol": 4.1, "delta_g_kcal_per_mol": 1.7, "log10_k": -1.3}
{"reaction": "CC(=O)SCCC#N + ClCl ⇌ CC(=O)SC(Cl)CC#N + Cl", "heat_of_reaction_kcal_per_mol": -24.7, "delta_g_kcal_per_mol": -23.9, "log10_k": 17.5}
{"reaction": "CC(=O)SCCC#N + C ⇌ C#N + CCCSC(C)=O", "heat_of_reaction_kcal_per_mol": 8.6, "delta_g_kcal_per_mol": 8.2, "log10_k": -6.0}